## Bonds broken and formed, calculated (isolated molecules, 298.15 K, bond dissociation enthalpies in kJ/mol, from a machine-learned potential, ±2 kJ/mol)

CSc1ccc(C(C)(C)C)s1 + CCl (chloromethane) → C (methane) + CSc1ccc(C(C)(C)CCl)s1; broken H-C in CSc1ccc(C(C)(C)C)s1 429.3, C-Cl in CCl (chloromethane) 349.7; formed H-C in C (methane) 438.0, C-Cl in CSc1ccc(C(C)(C)CCl)s1 358.9; ΔH 779.0 - 796.9 = -17.9 kJ/mol